# Proton affinities of C#CCC(=O)C(=O)O (calculated, isolated molecules, 298.15 K, machine-learned potential, ±0.5 kcal/mol)

ion formed: atom, proton affinity (kcal/mol)
- C#CCC(=O)C(O)=[OH+]: O, 186.3
- C#CCC(=[OH+])C(=O)O: O, 182.2
- C#CCC(=O)C(=O)[OH2+]: O, 165.1